Relaxed molecules: calculated positions (Å); atoms in the order of the SMILES, hydrogens last

atom x y z
C1 1.414 -1.631 3.352
P2 0.201 -1.689 1.986
C3 -1.242 -2.324 2.912
N4 -0.205 -0.038 1.852
C5 -0.268 0.720 0.691
O6 -0.628 1.887 0.730
N7 0.088 0.106 -0.474
Si8 0.032 0.950 -2.014
C9 -1.710 1.473 -2.389
C10 1.175 2.412 -1.991
C11 0.620 -0.333 -3.233
H12 2.336 -1.172 3.002
H13 1.635 -2.649 3.675
H14 1.033 -1.067 4.204
H15 -2.123 -2.294 2.273
H16 -1.059 -3.360 3.197
H17 -1.432 -1.738 3.813
H18 -0.487 0.507 2.654
H19 0.370 -0.860 -0.398
H20 -2.079 2.131 -1.604
H21 -1.759 2.007 -3.340
H22 -2.373 0.608 -2.455
H23 0.866 3.116 -1.219
H24 2.203 2.108 -1.788
H25 1.161 2.928 -2.953
H26 1.635 -0.663 -3.004
H27 -0.030 -1.209 -3.236
H28 0.627 0.076 -4.245

Bonds of each atom but hydrogen, with their lengths:
C1: P2 1.828, H12 1.088, H13 1.091, H14 1.090
P2: C1 1.828, C3 1.828, N4 1.705
C3: P2 1.828, H15 1.089, H16 1.090, H17 1.091
N4: P2 1.705, C5 1.388, H18 1.010
C5: N4 1.388, O6 1.222, N7 1.364
O6: C5 1.222
N7: C5 1.364, Si8 1.757, H19 1.009
Si8: N7 1.757, C9 1.857, C10 1.856, C11 1.865
C9: Si8 1.857, H20 1.089, H21 1.092, H22 1.092
C10: Si8 1.856, H23 1.090, H24 1.091, H25 1.092
C11: Si8 1.865, H26 1.092, H27 1.091, H28 1.092

Double bond: C5=O6

SMILES: CP(C)NC(=O)N[Si](C)(C)C

atom x y z
O1 -2.672 -0.091 0.140
S2 -1.665 0.916 0.099
O3 -1.826 2.171 0.734
O4 -1.418 1.303 -1.441
C5 -1.675 0.340 -2.434
Cl6 -0.259 -0.693 -2.746
C7 -0.136 0.216 0.584
C8 0.952 1.060 0.786
C9 2.170 0.505 1.149
C10 2.286 -0.873 1.315
C11 1.186 -1.703 1.123
C12 -0.038 -1.160 0.751
H13 -2.497 -0.304 -2.144
H14 -1.880 0.891 -3.343
H15 0.835 2.127 0.666
H16 3.025 1.145 1.309
H17 3.238 -1.301 1.598
H18 1.280 -2.770 1.260
H19 -0.905 -1.782 0.595

Bonds of each atom but hydrogen, with their lengths:
O1: S2 1.425
S2: O1 1.425, O3 1.416, O4 1.607, C7 1.750
O3: S2 1.416
O4: S2 1.607, C5 1.407
C5: O4 1.407, Cl6 1.780, H13 1.084, H14 1.083
Cl6: C5 1.780
C7: S2 1.750, C8 1.392, C12 1.390
C8: C7 1.392, C9 1.387, H15 1.080
C9: C8 1.387, C10 1.393, H16 1.080
C10: C9 1.393, C11 1.391, H17 1.081
C11: C10 1.391, C12 1.390, H18 1.080
C12: C7 1.390, C11 1.390, H19 1.078

Double bonds: O1=S2, S2=O3
Aromatic bonds: C7:C8, C7:C12, C8:C9, C9:C10, C10:C11, C11:C12

SMILES: O=S(=O)(OCCl)c1ccccc1

atom x y z
C1 0.289 6.387 -1.119
C2 0.026 4.977 -0.859
C3 -0.200 3.807 -0.649
C4 -0.427 2.428 -0.390
C5 -1.605 1.820 -0.619
C6 -1.901 0.406 -0.375
C7 -3.093 -0.129 -0.874
C8 -3.401 -1.469 -0.679
C9 -2.526 -2.291 0.021
C10 -1.337 -1.777 0.538
C11 -0.398 -2.656 1.333
C12 1.052 -2.468 0.963
C13 1.968 -1.949 1.874
C14 3.301 -1.761 1.517
C15 3.732 -2.094 0.240
C16 2.824 -2.613 -0.679
C17 1.495 -2.795 -0.320
C18 -1.038 -0.434 0.333
H19 -0.084 7.006 -0.304
H20 -0.199 6.708 -2.038
H21 1.357 6.567 -1.221
H22 0.412 1.865 0.000
H23 -2.413 2.410 -1.036
H24 -3.772 0.510 -1.424
H25 -4.321 -1.874 -1.078
H26 -2.766 -3.336 0.172
H27 -0.682 -3.699 1.182
H28 -0.524 -2.448 2.397
H29 1.635 -1.688 2.872
H30 3.998 -1.356 2.237
H31 4.767 -1.951 -0.039
H32 3.152 -2.873 -1.676
H33 0.790 -3.188 -1.041
H34 -0.112 -0.042 0.735

Bonds of each atom but hydrogen, with their lengths:
C1: C2 1.458, H19 1.089, H20 1.089, H21 1.088
C2: C1 1.458, C3 1.210
C3: C2 1.210, C4 1.421
C4: C3 1.421, C5 1.345, H22 1.083
C5: C4 1.345, C6 1.465, H23 1.084
C6: C5 1.465, C7 1.399, C18 1.397
C7: C6 1.399, C8 1.389, H24 1.083
C8: C7 1.389, C9 1.390, H25 1.081
C9: C8 1.390, C10 1.395, H26 1.083
C10: C9 1.395, C11 1.512, C18 1.391
C11: C10 1.512, C12 1.508, H27 1.091, H28 1.091
C12: C11 1.508, C13 1.392, C17 1.396
C13: C12 1.392, C14 1.393, H29 1.084
C14: C13 1.393, C15 1.388, H30 1.081
C15: C14 1.388, C16 1.392, H31 1.081
C16: C15 1.392, C17 1.389, H32 1.081
C17: C12 1.396, C16 1.389, H33 1.082
C18: C6 1.397, C10 1.391, H34 1.083

Double bond: C4=C5
Triple bond: C2#C3
Aromatic bonds: C6:C7, C6:C18, C7:C8, C8:C9, C9:C10, C10:C18, C12:C13, C12:C17, C13:C14, C14:C15, C15:C16, C16:C17

SMILES: CC#C/C=C/c1cccc(Cc2ccccc2)c1

atom x y z
C1 -2.049 -1.036 -2.014
S2 -1.409 -1.222 -0.337
C3 -0.205 0.072 -0.368
N4 1.112 -0.125 -1.016
C5 1.029 -0.123 0.413
O6 1.679 0.987 0.988
C7 1.261 1.295 2.227
F8 1.970 2.321 2.655
F9 -0.031 1.628 2.264
F10 1.422 0.281 3.084
H11 -1.267 -1.202 -2.750
H12 -2.825 -1.787 -2.138
H13 -2.486 -0.049 -2.147
H14 -0.580 1.080 -0.474
H15 1.201 -1.079 -1.350
H16 1.178 -1.042 0.963

Bonds of each atom but hydrogen, with their lengths:
C1: S2 1.805, H11 1.087, H12 1.087, H13 1.088
S2: C1 1.805, C3 1.768
C3: S2 1.768, N4 1.481, C5 1.473, H14 1.081
N4: C3 1.481, C5 1.431, H15 1.015
C5: C3 1.473, N4 1.431, O6 1.409, H16 1.081
O6: C5 1.409, C7 1.343
C7: O6 1.343, F8 1.319, F9 1.335, F10 1.337
F8: C7 1.319
F9: C7 1.335
F10: C7 1.337

SMILES: CS[C@@H]1N[C@H]1OC(F)(F)F